Reaction enthalpies from bond strengths, calculated (gas phase, 298.15 K, bond dissociation enthalpies in kJ/mol, ±2 kJ/mol):

Oc1ccc2cccc(-c3ccccc3)c2c1 + S -> Oc1ccc2cccc(S)c2c1 + c1ccccc1
Broken: C-C in Oc1ccc2cccc(-c3ccccc3)c2c1 491.0, S-H in S 380.5
Formed: C-S in Oc1ccc2cccc(S)c2c1 368.6, C-H in c1ccccc1 471.0
ΔH = 871.5 - 839.6 = 31.9 kJ/mol

Oc1ccc2cccc(Cl)c2c1 + ClCl -> Cl + Oc1ccc2cccc(Cl)c2c1Cl
Broken: H-C in Oc1ccc2cccc(Cl)c2c1 479.3, Cl-Cl in ClCl 242.0
Formed: H-Cl in Cl 431.1, C-Cl in Oc1ccc2cccc(Cl)c2c1Cl 385.3
ΔH = 721.3 - 816.4 = -95.1 kJ/mol

Oc1ccc2ccccc2c1 + F -> Fc1ccc2ccccc2c1 + O
Broken: C-O in Oc1ccc2ccccc2c1 465.4, F-H in F 570.3
Formed: C-F in Fc1ccc2ccccc2c1 529.6, O-H in O 496.4
ΔH = 1035.7 - 1026.0 = 9.7 kJ/mol